Electron affinities of radicals, computed (isolated molecules, 298.15 K, ±0.6 kcal/mol)

| radical | anion | electron affinity (kcal/mol) |
| --- | --- | --- |
| CN(C)c1cccc(C(=O)N[CH]C=O)c1 | CN(C)c1cccc(C(=O)N[CH-]C=O)c1 | 44.3 |
| CN(C)c1cccc(C(=O)N[CH]S(C)(=O)=O)c1 | CN(C)c1cccc(C(=O)N[CH-]S(C)(=O)=O)c1 | 45.8 |
| [CH2]S(=O)(=O)CNC(=O)c1cccc(N(C)C)c1 | [CH2-]S(=O)(=O)CNC(=O)c1cccc(N(C)C)c1 | 58.8 |
| CN(C)c1cccc(C(=O)NCC[O])c1 | CN(C)c1cccc(C(=O)NCC[O-])c1 | 59.8 |
| CN(C)c1cccc(C(=O)NC[O])c1 | CN(C)c1cccc(C(=O)NC[O-])c1 | 63.0 |
| C[N]C(=O)c1cccc(C(C)C)c1 | C[N-]C(=O)c1cccc(C(C)C)c1 | 65.6 |
| CN(C)c1cccc(C(=O)[N]CCN)c1 | CN(C)c1cccc(C(=O)[N-]CCN)c1 | 67.3 |
| C[N]C(=O)c1cccc(C(=O)OC)c1 | C[N-]C(=O)c1cccc(C(=O)OC)c1 | 69.9 |
| C[N]C(=O)c1cccc(Br)c1 | C[N-]C(=O)c1cccc(Br)c1 | 71.1 |
| CN(C)c1cccc(C(=O)[N]CO)c1 | CN(C)c1cccc(C(=O)[N-]CO)c1 | 72.4 |
| C[N]C(=O)c1cccc(C(F)(F)F)c1 | C[N-]C(=O)c1cccc(C(F)(F)F)c1 | 72.8 |
| CN(C)c1cccc(C(=O)[N]CCO)c1 | CN(C)c1cccc(C(=O)[N-]CCO)c1 | 73.0 |
| CN(C)c1cccc(C(=O)[N]CF)c1 | CN(C)c1cccc(C(=O)[N-]CF)c1 | 73.7 |
| CN(C)c1cccc(C(=O)[N]CC=O)c1 | CN(C)c1cccc(C(=O)[N-]CC=O)c1 | 75.1 |
| C[N]C(=O)c1cccc(C#N)c1 | C[N-]C(=O)c1cccc(C#N)c1 | 75.5 |
| CN(C)c1cccc(C(=O)[N]CCl)c1 | CN(C)c1cccc(C(=O)[N-]CCl)c1 | 78.1 |
| CN(C)c1cccc(C(=O)[N]CS(C)(=O)=O)c1 | CN(C)c1cccc(C(=O)[N-]CS(C)(=O)=O)c1 | 83.7 |